## Heats of reaction, calculated (isolated molecules, 298.15 K, ±0.6 kcal/mol)

reaction: type, heat of reaction (kcal/mol)
NC(=S)CC1CCC1 + methane (C) = ethylcyclobutane (CCC1CCC1) + NC=S: exchange of groups with methane, 7.9
NC(=S)COC(F)(F)F + chlorine (ClCl) = NC(=S)C(Cl)OC(F)(F)F + hydrogen chloride (Cl): chlorination of a saturated carbon, -24.7
NC(=S)C[N+](=O)[O-] + methane (C) = CC[N+](=O)[O-] + NC=S: exchange of groups with methane, 4.3
NC(=S)C[SiH3] + chlorine (ClCl) = NC(=S)C([SiH3])Cl + hydrogen chloride (Cl): chlorination of a saturated carbon, -27.7
NC(=S)Cc1cccs1 + chlorine (ClCl) = NC(=S)Cc1ccc(Cl)s1 + hydrogen chloride (Cl): chlorination of the aromatic ring, -25.0
C#CCCC(=S)OCO + hydrogen ([H][H]) = C=CCCC(=S)OCO: hydrogenation of the C#C bond to C=C, -40.8